**Electron affinities of radicals (computed, gas phase, 298.15 K, machine-learned potential, ±0.5 kcal/mol)**

{"radical": "N#C[CH]NC(=O)CCN", "anion": "N#C[CH-]NC(=O)CCN", "electron_affinity_kcal_per_mol": 37.6}
{"radical": "N#CC[N]C(=O)CCN", "anion": "N#CC[N-]C(=O)CCN", "electron_affinity_kcal_per_mol": 80.6}
{"radical": "N#CCNC(=O)[CH]CN", "anion": "N#CCNC(=O)[CH-]CN", "electron_affinity_kcal_per_mol": 47.4}
{"radical": "CSCOC(=O)[C](O)F", "anion": "CSCOC(=O)[C-](O)F", "electron_affinity_kcal_per_mol": 33.5}
{"radical": "CSCOC(=O)C([O])F", "anion": "CSCOC(=O)C([O-])F", "electron_affinity_kcal_per_mol": 81.4}
{"radical": "C=Cc1ccncc1[S]", "anion": "C=Cc1ccncc1[S-]", "electron_affinity_kcal_per_mol": 62.4}
{"radical": "[CH2]S(=O)(=O)CC(=N)O", "anion": "[CH2-]S(=O)(=O)CC(=N)O", "electron_affinity_kcal_per_mol": 63.9}
{"radical": "CS(=O)(=O)[CH]C(=N)O", "anion": "CS(=O)(=O)[CH-]C(=N)O", "electron_affinity_kcal_per_mol": 67.0}
{"radical": "CS(=O)(=O)CC(=N)[O]", "anion": "CS(=O)(=O)CC(=N)[O-]", "electron_affinity_kcal_per_mol": 82.2}
{"radical": "[O]c1cnc(F)cn1", "anion": "[O-]c1cnc(F)cn1", "electron_affinity_kcal_per_mol": 70.8}